# Conformers (calculated, isolated molecules, atoms numbered as in the SMILES, hydrogens last, machine-learned potential, ±0.4 kJ/mol)

## CO[C@@H]1CN[C@@H](OC[C@@H]2c3scnc3C[C@H]2C(F)F)C1

conformer: shape | relative energy (kJ/mol)
- 1: C1-O2-C3-C4 -80°; N5-C6-O7-C8 -65°; C6-O7-C8-C9 171°; O7-C8-C9-C10 -64°; C15-C16-C17-F18 -180° | 0.00
- 2: C1-O2-C3-C4 -170°; N5-C6-O7-C8 -71°; C6-O7-C8-C9 149°; O7-C8-C9-C10 53°; C15-C16-C17-F18 63° | 3.20
- 3: C1-O2-C3-C4 -80°; N5-C6-O7-C8 -58°; C6-O7-C8-C9 107°; O7-C8-C9-C10 175°; C15-C16-C17-F18 64° | 5.38
- 4: C1-O2-C3-C4 -170°; N5-C6-O7-C8 -62°; C6-O7-C8-C9 -78°; O7-C8-C9-C10 -61°; C15-C16-C17-F18 -60° | 6.52
- 5: C1-O2-C3-C4 -76°; N5-C6-O7-C8 -165°; C6-O7-C8-C9 -171°; O7-C8-C9-C10 -180°; C15-C16-C17-F18 179° | 11.90

## C[C@@H]1c2nc[nH]c2CC[C@@]1(C=O)OC(F)(F)F

- 1: C9-C10-C11-O12 -20°; C9-C10-O13-C14 -58°; C10-O13-C14-F15 79° | 0.00
- 2: C9-C10-C11-O12 -30°; C9-C10-O13-C14 -52°; C10-O13-C14-F15 -160° | 1.51
- 3: C9-C10-C11-O12 -28°; C9-C10-O13-C14 157°; C10-O13-C14-F15 -75° | 6.93
- 4: C9-C10-C11-O12 -1°; C9-C10-O13-C14 -82°; C10-O13-C14-F15 172° | 8.87
- 5: C9-C10-C11-O12 -41°; C9-C10-O13-C14 38°; C10-O13-C14-F15 167° | 9.26